Calculated torsional energies of O=[N+]([O-])c1ccno1 (gas phase, the rest relaxed at each angle, atoms numbered as in the SMILES, hydrogens last, machine-learned potential, ±0.004 eV)

O1-N2-C4-C5 angle (degrees),energy (eV)
-120,0.142
-60,0.146
0,0.000
60,0.146
120,0.142
180,0.000